# Calculated effects of one substituent (gas phase, 298.15 K, machine-learned potential, ±2 kJ/mol)

## Addition of hydrogen cyanide to the carbonyl group with C#N

substituent,molecule,product,reaction enthalpy (kJ/mol)
hydroxymethyl,CC(C)CC(=O)c1cccc(CO)c1,CC(C)CC(O)(C#N)c1cccc(CO)c1,-30
cyclopropyl,CC(C)CC(=O)c1cccc(C2CC2)c1,CC(C)CC(O)(C#N)c1cccc(C2CC2)c1,-27
hydroxy,CC(C)CC(=O)c1cccc(O)c1,CC(C)CC(O)(C#N)c1cccc(O)c1,-28
bromo,CC(C)CC(=O)c1cccc(Br)c1,CC(C)CC(O)(C#N)c1cccc(Br)c1,-29
cyano,CC(C)CC(=O)c1cccc(C#N)c1,CC(C)CC(O)(C#N)c1cccc(C#N)c1,-28
fluoro,CC(C)CC(=O)c1cccc(F)c1,CC(C)CC(O)(C#N)c1cccc(F)c1,-30
carboxy,CC(C)CC(=O)c1cccc(C(=O)O)c1,CC(C)CC(O)(C#N)c1cccc(C(=O)O)c1,-27
vinyl,C=Cc1cccc(C(=O)CC(C)C)c1,C=Cc1cccc(C(O)(C#N)CC(C)C)c1,-32
methylsulfonyl,CC(C)CC(=O)c1cccc(S(C)(=O)=O)c1,CC(C)CC(O)(C#N)c1cccc(S(C)(=O)=O)c1,-27
ethynyl,C#Cc1cccc(C(=O)CC(C)C)c1,C#Cc1cccc(C(O)(C#N)CC(C)C)c1,-30
trifluoromethyl,CC(C)CC(=O)c1cccc(C(F)(F)F)c1,CC(C)CC(O)(C#N)c1cccc(C(F)(F)F)c1,-29
methoxy,COc1cccc(C(=O)CC(C)C)c1,COc1cccc(C(O)(C#N)CC(C)C)c1,-27
acetoxy,CC(=O)Oc1cccc(C(=O)CC(C)C)c1,CC(=O)Oc1cccc(C(O)(C#N)CC(C)C)c1,-31
H,CC(C)CC(=O)c1ccccc1,CC(C)CC(O)(C#N)c1ccccc1,-28
amino,CC(C)CC(=O)c1cccc(N)c1,CC(C)CC(O)(C#N)c1cccc(N)c1,-31
nitro,CC(C)CC(=O)c1cccc([N+](=O)[O-])c1,CC(C)CC(O)(C#N)c1cccc([N+](=O)[O-])c1,-27
acetamido,CC(=O)Nc1cccc(C(=O)CC(C)C)c1,CC(=O)Nc1cccc(C(O)(C#N)CC(C)C)c1,-28
phenyl,CC(C)CC(=O)c1cccc(-c2ccccc2)c1,CC(C)CC(O)(C#N)c1cccc(-c2ccccc2)c1,-32
chloro,CC(C)CC(=O)c1cccc(Cl)c1,CC(C)CC(O)(C#N)c1cccc(Cl)c1,-26
tert-butyl,CC(C)CC(=O)c1cccc(C(C)(C)C)c1,CC(C)CC(O)(C#N)c1cccc(C(C)(C)C)c1,-33
dimethylamino,CC(C)CC(=O)c1cccc(N(C)C)c1,CC(C)CC(O)(C#N)c1cccc(N(C)C)c1,-32
carbamoyl,CC(C)CC(=O)c1cccc(C(N)=O)c1,CC(C)CC(O)(C#N)c1cccc(C(N)=O)c1,-29
methyl,Cc1cccc(C(=O)CC(C)C)c1,Cc1cccc(C(O)(C#N)CC(C)C)c1,-31
ethyl,CCc1cccc(C(=O)CC(C)C)c1,CCc1cccc(C(O)(C#N)CC(C)C)c1,-28
methoxycarbonyl,COC(=O)c1cccc(C(=O)CC(C)C)c1,COC(=O)c1cccc(C(O)(C#N)CC(C)C)c1,-24
aminomethyl,CC(C)CC(=O)c1cccc(CN)c1,CC(C)CC(O)(C#N)c1cccc(CN)c1,-30
methylthio,CSc1cccc(C(=O)CC(C)C)c1,CSc1cccc(C(O)(C#N)CC(C)C)c1,-28
isopropyl,CC(C)CC(=O)c1cccc(C(C)C)c1,CC(C)CC(O)(C#N)c1cccc(C(C)C)c1,-31
mercapto,CC(C)CC(=O)c1cccc(S)c1,CC(C)CC(O)(C#N)c1cccc(S)c1,-30

## Bond dissociation enthalpy

substituent,molecule,product,bond dissociation enthalpy (kJ/mol)
4-cyanophenyl,C=CCCSCc1ccc(C#N)cc1,C=CCCS[CH]c1ccc(C#N)cc1 + [H],345
4-methylphenyl,C=CCCSCc1ccc(C)cc1,C=CCCS[CH]c1ccc(C)cc1 + [H],352
methyl,C=CCCSCC,C=CCCS[CH]C + [H],388
cyclobutyl,C=CCCSCC1CCC1,C=CCCS[CH]C1CCC1 + [H],386
cyano,C=CCCSCC#N,C=CCCS[CH]C#N + [H],354
4-(trifluoromethyl)phenyl,C=CCCSCc1ccc(C(F)(F)F)cc1,C=CCCS[CH]c1ccc(C(F)(F)F)cc1 + [H],349
H,C=CCCSC,[CH2]SCCC=C + [H],391

substituent,molecule,product,bond dissociation enthalpy (kJ/mol)
methoxy,C=C(C)CC(=O)CC(O)OC,C=C(C)CC(=O)CC([O])OC + [H],446
cyclopropyl,C=C(C)CC(=O)CC(O)C1CC1,C=C(C)CC(=O)CC([O])C1CC1 + [H],447
hydroxymethyl,C=C(C)CC(=O)CC(O)CO,C=C(C)CC(=O)CC([O])CO + [H],450
H,C=C(C)CC(=O)CCO,C=C(C)CC(=O)CC[O] + [H],449
4-cyanophenyl,C=C(C)CC(=O)CC(O)c1ccc(C#N)cc1,C=C(C)CC(=O)CC([O])c1ccc(C#N)cc1 + [H],450
phenyl,C=C(C)CC(=O)CC(O)c1ccccc1,C=C(C)CC(=O)CC([O])c1ccccc1 + [H],450